Computed geometry and vibrations of FC(F)(F)OC1=CC1, C4H3F3O (gas phase, Å, at the energy minimum)

11
FC(F)(F)OC1=CC1 C4H3F3O
F 1.7987 2.4278 0.3369
O 0.1085 1.0891 0.3997
F 1.5363 1.0712 -1.3124
H -2.5661 -0.5828 -0.3658
C -0.4578 -0.1054 0.1161
H -1.9941 -1.2361 1.2420
C -0.4030 -1.2894 -0.3848
H 0.1000 -2.0880 -0.8903
C 1.4058 1.2179 -0.0002
C -1.7233 -0.8325 0.2711
F 2.1950 0.3282 0.5878

Vibrational wavenumbers, cm⁻¹: 49, 87, 150, 333, 386, 397, 456, 573, 629, 679, 696, 782, 887, 989, 1013, 1044, 1090, 1117, 1239, 1242, 1285, 1333, 1533, 1859, 3070, 3147, 3324
Zero-point energy: 176 kJ/mol
Entropy at 298.15 K (vibrations below 60 cm^-1 counted as 60): 358.5 J/(mol K)
Rotational constants (GHz): 4.678, 1.406, 1.341